Distorted molecules, calculated positions (Å) and forces (eV/Å, ±0.009). Atoms in the order of the SMILES, hydrogens last

C#C[C@H](C=C)O/C=C/[C@@H]1CO1

Energy above the relaxed shape: 0.46 eV

Positions:
C1 -0.67 -0.88 2.59
C2 -0.96 -0.20 1.72
C3 -1.22 0.69 0.55
C4 -2.58 1.40 0.72
C5 -3.57 1.38 -0.17
O6 -1.25 0.03 -0.69
C7 -0.01 -0.37 -1.20
C8 1.17 -0.27 -0.61
C9 2.38 -0.72 -1.34
C10 3.59 -1.10 -0.57
O11 3.52 0.16 -1.26
H12 -0.53 -1.54 3.43
H13 -0.44 1.49 0.54
H14 -2.63 1.90 1.68
H15 -4.47 1.89 0.08
H16 -3.44 0.82 -1.06
H17 -0.15 -0.79 -2.17
H18 1.33 0.16 0.38
H19 2.23 -1.20 -2.25
H20 4.25 -1.81 -0.98
H21 3.58 -0.97 0.51

Forces:
C1 1.64 -5.04 6.54
C2 -1.76 5.12 -6.99
C3 -0.73 0.94 0.74
C4 1.22 -0.59 0.19
C5 0.34 0.37 1.25
O6 1.24 -0.70 -0.61
C7 -1.30 0.53 0.88
C8 0.70 0.07 -0.25
C9 0.39 0.68 2.28
C10 -0.82 1.13 0.44
O11 -0.22 -0.29 -0.29
H12 0.10 0.28 -0.36
H13 -0.36 -0.56 -0.02
H14 -0.29 0.17 -0.01
H15 -0.24 0.00 -0.30
H16 -0.17 -0.34 -0.91
H17 -0.07 -0.16 -0.38
H18 -0.13 -0.10 -0.12
H19 -0.20 -0.57 -1.53
H20 0.69 -0.66 -0.33
H21 -0.04 -0.28 -0.21

COC(CSC)(OC)c1ccc(N)cc1

Energy above the relaxed shape: 7.48 eV

Positions:
C1 1.25 -2.64 -1.44
O2 0.38 -1.84 -0.67
C3 0.36 -0.61 -0.83
C4 1.78 0.22 -0.59
S5 2.49 -0.42 0.96
C6 3.83 0.50 1.04
O7 0.20 0.02 -2.22
C8 -1.18 -0.43 -2.73
C9 -0.68 0.14 0.11
C10 -1.11 1.38 -0.02
C11 -2.16 2.06 0.81
C12 -2.50 1.19 1.89
N13 -3.37 1.80 2.79
C14 -2.05 -0.17 2.06
C15 -1.22 -0.69 1.10
H16 1.39 -2.22 -2.47
H17 1.01 -3.56 -1.35
H18 2.28 -2.51 -1.10
H19 2.44 -0.18 -1.30
H20 1.63 1.15 -0.58
H21 3.76 1.66 0.99
H22 4.59 0.34 0.14
H23 4.44 0.32 1.86
H24 -1.28 -1.51 -2.69
H25 -2.01 -0.35 -2.06
H26 -1.31 -0.02 -3.55
H27 -0.68 1.97 -0.85
H28 -2.15 3.08 0.68
H29 -3.62 1.29 3.61
H30 -3.34 2.72 2.80
H31 -2.46 -0.73 2.81
H32 -0.97 -1.47 1.12

Forces:
C1 3.78 7.44 -1.78
O2 -1.14 -5.30 0.27
C3 1.76 10.95 -0.57
C4 -0.67 -9.01 1.41
S5 -3.76 -1.75 0.18
C6 4.95 4.45 -3.26
O7 -3.48 -2.76 0.53
C8 2.97 -4.33 8.58
C9 0.74 -4.83 -0.33
C10 -1.90 5.02 -0.56
C11 4.32 -6.95 -0.58
C12 -0.59 2.04 -0.27
N13 -0.17 -5.53 -0.09
C14 -0.30 2.63 -2.34
C15 -6.11 20.40 -0.19
H16 -1.11 -0.75 0.60
H17 -2.11 -6.40 0.29
H18 0.00 -0.18 0.70
H19 0.93 0.22 -1.45
H20 -1.02 6.67 -0.02
H21 -0.56 -1.75 0.26
H22 -1.41 0.05 1.43
H23 0.72 -0.57 1.65
H24 1.05 -0.52 -1.16
H25 -0.17 1.79 0.80
H26 -1.24 3.78 -8.02
H27 -0.23 -0.23 0.39
H28 -0.97 2.21 0.19
H29 -0.04 0.18 0.41
H30 -0.05 4.73 0.45
H31 -0.72 -1.13 1.64
H32 6.52 -20.59 0.84

OB(O)c1ccon1

Energy above the relaxed shape: 2.47 eV

Positions:
O1 1.75 0.14 -1.41
B2 1.37 -0.37 -0.31
O3 2.26 -1.08 0.30
C4 -0.07 -0.02 0.04
C5 -1.27 0.77 -0.39
C6 -2.11 0.48 0.49
O7 -1.83 -0.18 1.51
N8 -0.52 -0.52 1.28
H9 2.70 0.03 -1.61
H10 1.76 -1.24 1.24
H11 -1.17 1.31 -1.42
H12 -3.18 0.75 0.52

Forces:
O1 1.77 2.49 -5.02
B2 -1.22 0.43 0.03
O3 -0.95 -2.45 6.49
C4 -5.44 -0.04 5.22
C5 7.70 0.47 -6.75
C6 -9.81 3.56 -0.39
O7 3.09 -2.54 2.29
N8 3.79 -1.04 -1.25
H9 -0.66 -0.07 0.11
H10 2.24 -0.04 -2.86
H11 -1.13 -0.97 2.42
H12 0.64 0.20 -0.28

O=C(O)C[C@H]1COCO1

Energy above the relaxed shape: 3.71 eV

Positions:
O1 1.68 -0.91 -1.67
C2 0.84 -1.53 -1.31
O3 0.47 -2.66 -2.12
C4 -0.13 -1.09 -0.20
C5 0.42 0.00 0.64
C6 0.18 1.38 -0.22
O7 -1.18 1.84 0.34
C8 -1.12 1.52 1.79
O9 -0.48 0.31 1.62
H10 1.12 -2.69 -2.75
H11 -1.23 -0.88 -0.52
H12 -0.13 -2.03 0.47
H13 1.33 -0.07 0.87
H14 0.00 1.24 -1.28
H15 0.79 2.15 0.01
H16 -2.01 1.30 2.14
H17 -0.43 2.20 2.12

Forces:
O1 9.75 6.71 -2.95
C2 -9.99 -5.71 1.03
O3 -2.98 0.80 4.51
C4 -0.97 -3.95 0.94
C5 -8.09 5.23 -5.08
C6 -4.12 -2.41 1.21
O7 0.60 0.35 -0.59
C8 5.36 -0.93 -7.76
O9 0.03 -4.18 4.72
H10 2.64 -0.12 -2.56
H11 2.18 -0.46 0.26
H12 -0.64 1.32 -0.89
H13 7.15 -0.79 2.42
H14 0.17 0.06 -0.01
H15 2.55 2.32 0.52
H16 -4.43 -0.18 2.12
H17 0.79 1.94 2.09

C/C(=N/O)c1cccs1

Energy above the relaxed shape: 0.28 eV

Positions:
C1 1.90 0.11 1.17
C2 0.78 -0.72 0.60
N3 0.88 -2.00 0.85
O4 -0.09 -2.73 0.29
C5 -0.25 -0.09 -0.17
C6 -0.27 1.28 -0.37
C7 -1.44 1.73 -1.15
C8 -2.18 0.67 -1.52
S9 -1.56 -0.82 -0.93
H10 2.60 -0.57 1.70
H11 1.52 0.85 1.91
H12 2.41 0.65 0.39
H13 0.09 -3.62 0.57
H14 0.45 1.95 0.07
H15 -1.63 2.72 -1.37
H16 -3.07 0.69 -2.07

Forces:
C1 -0.33 -0.42 1.13
C2 0.67 -1.79 0.55
N3 1.58 2.38 0.64
O4 -1.58 -0.88 -0.85
C5 0.52 1.32 0.11
C6 -1.52 0.76 -0.79
C7 2.47 -1.68 1.66
C8 0.41 -0.66 0.46
S9 -1.12 -0.60 -0.70
H10 -0.40 0.51 -0.42
H11 0.24 -0.41 -0.49
H12 0.25 0.17 -0.24
H13 0.01 -0.14 0.02
H14 0.07 0.04 -0.06
H15 -0.33 1.52 -0.40
H16 -0.95 -0.12 -0.62

C=CO[C@H](/C=C\Cl)c1cccs1

Energy above the relaxed shape: 0.52 eV

Positions:
C1 -1.41 -1.72 -1.68
C2 -1.84 -1.86 -0.43
O3 -1.19 -1.43 0.76
C4 0.06 -0.80 0.58
C5 0.73 -0.72 1.92
C6 2.03 -0.92 2.14
Cl7 3.23 -1.16 0.98
C8 -0.03 0.64 -0.04
C9 0.86 1.29 -0.89
C10 0.39 2.60 -1.13
C11 -0.72 2.94 -0.43
S12 -1.38 1.66 0.49
H13 -2.03 -2.15 -2.42
H14 -0.54 -1.23 -2.00
H15 -2.76 -2.33 -0.14
H16 0.68 -1.36 -0.15
H17 0.06 -0.57 2.72
H18 2.36 -0.85 3.18
H19 1.65 0.79 -1.27
H20 0.96 3.31 -1.77
H21 -1.28 3.88 -0.48

Forces:
C1 -0.82 -0.47 0.71
C2 1.25 0.78 1.44
O3 -0.63 -0.17 -1.30
C4 0.87 1.16 -1.41
C5 -0.17 -0.68 -1.22
C6 -0.83 0.58 1.91
Cl7 0.51 -0.18 -0.65
C8 -0.65 -0.88 0.84
C9 -4.05 0.36 2.33
C10 1.43 1.31 -0.79
C11 -1.00 0.87 -0.21
S12 1.45 -0.68 -0.54
H13 -0.39 -0.22 -0.55
H14 0.97 0.55 -0.13
H15 -0.28 -0.20 -0.05
H16 -0.24 0.03 0.52
H17 -0.10 0.15 0.63
H18 0.27 -0.14 -0.65
H19 2.62 -1.20 -1.34
H20 -0.66 -0.53 0.49
H21 0.44 -0.43 -0.01